# Conformers (calculated, isolated molecules, atoms numbered as in the SMILES, hydrogens last, ±0.1 kcal/mol)

## CC(C)(C[Si](C)(C)C)C1(NC(=O)c2ncccn2)CCCCCC1

| conformer | shape | relative energy (kcal/mol) |
| --- | --- | --- |
| 1 | C1-C2-C4-Si5 -40°; C2-C4-Si5-C6 -51°; C1-C2-C9-N10 -173°; C2-C9-N10-C11 90°; C9-N10-C11-O12 1°; hydrogen bond N10-H···N18 2.09 Å | 0.00 |
| 2 | C1-C2-C4-Si5 75°; C2-C4-Si5-C6 -168°; C1-C2-C9-N10 -172°; C2-C9-N10-C11 87°; C9-N10-C11-O12 -1°; hydrogen bond N10-H···N14 2.10 Å | 0.16 |
| 3 | C1-C2-C4-Si5 60°; C2-C4-Si5-C6 -71°; C1-C2-C9-N10 -53°; C2-C9-N10-C11 87°; C9-N10-C11-O12 0°; hydrogen bond N10-H···N18 2.10 Å | 1.04 |
| 4 | C1-C2-C4-Si5 -62°; C2-C4-Si5-C6 57°; C1-C2-C9-N10 -166°; C2-C9-N10-C11 -84°; C9-N10-C11-O12 -1°; hydrogen bond N10-H···N18 2.08 Å | 1.30 |
| 5 | C1-C2-C4-Si5 47°; C2-C4-Si5-C6 46°; C1-C2-C9-N10 -176°; C2-C9-N10-C11 80°; C9-N10-C11-O12 5°; hydrogen bond N10-H···N18 2.09 Å | 2.57 |

## CC(C)(C[Si](C)(C)C)[C@@]1(O)Cc2nscc2[C@@](CO)(B(O)O)S1

| conformer | shape | relative energy (kcal/mol) |
| --- | --- | --- |
| 1 | C1-C2-C4-Si5 -44°; C2-C4-Si5-C6 -168°; C1-C2-C9-O10 67°; C2-C9-O10-H41 -69°; C16-C17-C18-O19 62°; hydrogen bond O22-H···O19 1.91 Å | 0.00 |
| 2 | C1-C2-C4-Si5 -65°; C2-C4-Si5-C6 -83°; C1-C2-C9-O10 55°; C2-C9-O10-H41 -169°; C16-C17-C18-O19 62°; hydrogen bond O21-H···O19 1.91 Å | 0.07 |
| 3 | C1-C2-C4-Si5 42°; C2-C4-Si5-C6 49°; C1-C2-C9-O10 62°; C2-C9-O10-H41 -80°; C16-C17-C18-O19 72° | 0.16 |
| 4 | C1-C2-C4-Si5 43°; C2-C4-Si5-C6 168°; C1-C2-C9-O10 172°; C2-C9-O10-H41 154°; C16-C17-C18-O19 63°; hydrogen bond O22-H···O19 1.88 Å | 0.49 |
| 5 | C1-C2-C4-Si5 179°; C2-C4-Si5-C6 -84°; C1-C2-C9-O10 173°; C2-C9-O10-H41 -169°; C16-C17-C18-O19 65°; hydrogen bond O22-H···O19 1.85 Å | 2.56 |

## CC(C)(C[Si](C)(C)C)[C@@H]1CCNC1

| conformer | shape | relative energy (kcal/mol) |
| --- | --- | --- |
| 1 | C1-C2-C4-Si5 42°; C2-C4-Si5-C6 48°; C1-C2-C9-C10 -176° | 0.00 |
| 2 | C1-C2-C4-Si5 76°; C2-C4-Si5-C6 -47°; C1-C2-C9-C10 179° | 0.31 |
| 3 | C1-C2-C4-Si5 168°; C2-C4-Si5-C6 48°; C1-C2-C9-C10 57° | 0.64 |
| 4 | C1-C2-C4-Si5 175°; C2-C4-Si5-C6 -77°; C1-C2-C9-C10 64° | 0.66 |
| 5 | C1-C2-C4-Si5 -176°; C2-C4-Si5-C6 -48°; C1-C2-C9-C10 59° | 0.67 |

## CC(C)(C[Si](C)(C)C)[C@@H]1CCOCC[C@@H](/N=C/Cc2nn[nH]n2)C1

| conformer | shape | relative energy (kcal/mol) |
| --- | --- | --- |
| 1 | C1-C2-C4-Si5 -176°; C2-C4-Si5-C6 -44°; C1-C2-C9-C10 66°; C14-C15-N16-C17 -123°; N16-C17-C18-C19 -7° | 0.00 |
| 2 | C1-C2-C4-Si5 -174°; C2-C4-Si5-C6 74°; C1-C2-C9-C10 61°; C14-C15-N16-C17 -125°; N16-C17-C18-C19 -127° | 0.98 |
| 3 | C1-C2-C4-Si5 52°; C2-C4-Si5-C6 45°; C1-C2-C9-C10 173°; C14-C15-N16-C17 -127°; N16-C17-C18-C19 128° | 1.30 |
| 4 | C1-C2-C4-Si5 45°; C2-C4-Si5-C6 168°; C1-C2-C9-C10 60°; C14-C15-N16-C17 -121°; N16-C17-C18-C19 -121° | 1.77 |
| 5 | C1-C2-C4-Si5 46°; C2-C4-Si5-C6 166°; C1-C2-C9-C10 -170°; C14-C15-N16-C17 -119°; N16-C17-C18-C19 -125° | 2.68 |

## CC(C)(C[Si](C)(C)C)[C@@H]1CCOCC[C@@H](/N=C\Cc2nn[nH]n2)C1

| conformer | shape | relative energy (kcal/mol) |
| --- | --- | --- |
| 1 | C1-C2-C4-Si5 58°; C2-C4-Si5-C6 -69°; C1-C2-C9-C10 -52°; C14-C15-N16-C17 -148°; N16-C17-C18-C19 -121° | 0.00 |
| 2 | C1-C2-C4-Si5 -174°; C2-C4-Si5-C6 81°; C1-C2-C9-C10 59°; C14-C15-N16-C17 -112°; N16-C17-C18-C19 179° | 0.82 |
| 3 | C1-C2-C4-Si5 -175°; C2-C4-Si5-C6 65°; C1-C2-C9-C10 56°; C14-C15-N16-C17 -112°; N16-C17-C18-C19 57° | 1.52 |
| 4 | C1-C2-C4-Si5 43°; C2-C4-Si5-C6 168°; C1-C2-C9-C10 53°; C14-C15-N16-C17 -86°; N16-C17-C18-C19 -126° | 3.38 |
| 5 | C1-C2-C4-Si5 -74°; C2-C4-Si5-C6 -77°; C1-C2-C9-C10 54°; C14-C15-N16-C17 -90°; N16-C17-C18-C19 145° | 3.55 |

## CC(C)(C[Si](C)(C)C)c1cccc2sncc12

| conformer | shape | relative energy (kcal/mol) |
| --- | --- | --- |
| 1 | C1-C2-C4-Si5 -74°; C2-C4-Si5-C6 172°; C1-C2-C9-C10 3° | 0.00 |
| 2 | C1-C2-C4-Si5 -61°; C2-C4-Si5-C6 -162°; C1-C2-C9-C10 -2° | 0.99 |
| 3 | C1-C2-C4-Si5 -79°; C2-C4-Si5-C6 -74°; C1-C2-C9-C10 -1° | 2.11 |
| 4 | C1-C2-C4-Si5 51°; C2-C4-Si5-C6 -76°; C1-C2-C9-C10 122° | 3.40 |